**Computed electron affinities of radicals (gas phase, 298.15 K, from a machine-learned potential, ±0.5 kcal/mol)**

radical: anion; electron affinity (kcal/mol)
CN(C)CCCO[O]: CN(C)CCCO[O-]; 30.0